Computed positions (Å) and forces (eV/Å, ±0.009), distorted molecules. Atoms in the order of the SMILES, hydrogens last

C[S@@](=O)C[C@H](F)c1ccc([N+](=O)[O-])cc1

Energy above the relaxed shape: 5.122 eV

atom x y z Fx Fy Fz
C1 -4.179 -1.024 -0.987 -0.369 3.994 -1.525
S2 -3.369 -0.996 0.538 -1.420 -1.435 3.000
O3 -2.956 -2.410 0.987 -0.477 2.111 -1.393
C4 -1.924 -0.210 0.045 0.957 -5.594 1.153
C5 -1.001 -0.294 1.152 6.761 -0.460 0.114
F6 -1.322 0.556 2.102 -1.472 1.269 2.234
C7 0.563 0.181 0.707 -5.780 -1.237 0.636
C8 1.027 1.445 0.952 3.027 -0.367 -0.642
C9 2.433 1.661 0.441 -9.306 5.085 5.465
C10 3.062 0.872 -0.300 0.244 -5.387 -1.339
N11 4.299 1.277 -0.687 6.890 -2.980 -5.420
O12 4.768 2.360 -0.466 -0.691 1.118 0.983
O13 5.042 0.430 -1.444 -3.027 1.887 2.530
C14 2.516 -0.397 -0.432 -1.878 -4.941 -1.699
C15 1.134 -0.851 0.010 7.243 5.636 -0.821
H16 -3.580 -1.530 -1.704 -0.168 -1.040 -0.729
H17 -5.196 -1.247 -0.773 -0.669 -1.121 -0.403
H18 -4.293 0.123 -1.426 0.615 -2.556 1.368
H19 -1.535 -0.764 -0.756 0.680 -1.228 -1.208
H20 -1.833 0.690 -0.252 -0.958 6.741 -2.000
H21 -0.649 -1.275 1.543 -1.623 0.340 0.026
H22 0.473 2.228 1.543 0.807 -1.096 -0.891
H23 2.553 2.667 0.551 1.822 2.428 0.295
H24 3.063 -1.197 -0.996 -0.195 1.116 0.573
H25 0.842 -1.810 -0.160 -1.010 -2.282 -0.305

CC(C)[C@@H](O)C(=O)CC(C)(C)C

Energy above the relaxed shape: 10.047 eV

atom x y z Fx Fy Fz
C1 2.750 -2.414 -0.642 2.519 -6.726 7.406
C2 1.897 -1.369 -0.567 -2.882 6.944 -0.774
C3 2.730 0.078 -1.010 6.715 -9.013 2.385
C4 1.088 -1.288 0.794 7.246 8.690 -1.310
O5 2.315 -0.947 1.619 -1.886 -0.374 1.870
C6 0.374 0.150 0.829 0.026 0.291 6.088
O7 0.431 1.036 1.776 1.738 -3.275 -2.669
C8 -0.726 0.238 0.036 -2.147 -3.073 -10.794
C9 -1.943 1.113 0.032 -0.598 -4.359 2.476
C10 -2.604 0.477 1.425 -4.898 3.505 -4.694
C11 -2.869 0.812 -1.060 -5.829 -2.336 -1.557
C12 -1.679 2.512 -0.005 2.016 -0.307 10.525
H13 3.116 -2.621 -1.505 2.907 -0.447 -5.705
H14 2.143 -3.448 -0.542 1.205 1.814 0.654
H15 3.717 -2.405 0.229 -3.025 -0.083 -2.572
H16 1.169 -1.403 -1.348 -0.726 -0.371 -0.771
H17 2.115 0.757 -0.917 -5.743 7.217 0.596
H18 3.613 0.157 -0.234 -1.916 0.097 -1.336
H19 3.245 -0.004 -1.967 -0.668 -0.196 -0.153
H20 0.569 -2.131 0.891 -2.250 -3.186 1.479
H21 2.078 -0.194 2.252 -0.015 -1.545 -1.235
H22 -0.276 0.474 -1.207 -0.463 -0.611 3.037
H23 -1.037 -1.048 -0.433 0.567 3.615 1.697
H24 -1.923 0.622 2.083 4.269 1.583 4.670
H25 -2.747 -0.587 1.485 -0.853 -0.343 -0.967
H26 -3.516 1.214 1.624 1.495 -2.178 0.008
H27 -3.312 -0.279 -0.976 1.290 1.625 -0.304
H28 -3.914 1.344 -0.854 2.161 -0.520 -0.175
H29 -2.771 0.993 -2.171 1.045 0.066 1.323
H30 -2.496 3.063 0.334 -1.411 1.021 0.437
H31 -0.730 2.717 0.897 -2.865 -0.262 -2.528
H32 -1.311 2.883 -0.778 2.976 2.736 -7.106

F[C@@H]1C[C@@H]1c1ccc(Cl)cc1

Energy above the relaxed shape: 1.561 eV

atom x y z Fx Fy Fz
F1 -2.129 0.269 1.828 0.369 -2.153 -1.243
C2 -2.012 -1.036 1.127 -1.171 2.803 2.075
C3 -0.875 -1.856 1.532 1.988 3.591 0.426
C4 -0.876 -1.173 0.157 -2.556 -2.816 -0.916
C5 -0.010 -0.123 -0.294 1.431 1.185 -0.055
C6 0.566 0.783 0.633 -2.247 -3.206 -1.436
C7 1.380 1.693 0.210 3.306 3.706 -2.857
C8 1.633 1.802 -1.212 2.902 4.336 4.023
Cl9 2.749 3.132 -1.761 -0.945 -1.108 0.504
C10 1.115 1.001 -2.085 0.855 -0.412 -5.651
C11 0.361 0.008 -1.642 -5.010 -4.929 1.274
H12 -3.052 -1.422 1.082 1.085 0.204 -0.553
H13 -0.115 -1.408 2.218 -1.048 -0.407 -0.461
H14 -1.008 -2.851 1.625 -0.244 -3.065 0.048
H15 -1.229 -1.882 -0.636 0.661 0.750 0.478
H16 0.376 0.712 1.628 -0.710 -0.310 2.662
H17 1.866 2.369 0.909 -0.014 0.032 -0.368
H18 1.345 1.059 -3.186 -0.221 0.190 1.394
H19 -0.226 -0.763 -2.292 1.571 1.611 0.658